Bond strengths of O=CN(Br)C(=O)O, calculated (isolated molecules, 298.15 K, some bonds left out, ±1.8 kJ/mol)

bond: radicals formed | bond dissociation enthalpy (kJ/mol)
- O-H: [O]C(=O)N(Br)C=O + [H] | 464.0
- C-O: O=[C]N(Br)C=O + [OH] | 435.4
- C-N: O=C[N]Br + O=[C]O | 375.1
- C-N: [CH]=O + O=C(O)[N]Br | 367.6
- Br-N: O=C[N]C(=O)O + [Br] | 247.5